# Enthalpies of isomers, computed (gas phase, 298.15 K, ±1 kJ/mol)

## C10H14O3

isomer	ΔH relative to the lowest isomer listed (kJ/mol)
C=CC[C@H]1CC[C@H](CC(=O)O)C1=O	0
C=CC[C@H]1CC[C@@H](CC(=O)O)C1=O	4

## C12H15NO

isomer	ΔH relative to the lowest isomer listed (kJ/mol)
NCCC(=O)/C=C/Cc1ccccc1	0
NCCC(=O)/C=C\Cc1ccccc1	8

## C6H8BrFO

isomer	ΔH relative to the lowest isomer listed (kJ/mol)
O=C1CC[C@H](F)C[C@H]1Br	0
O=C1CC[C@H](F)C[C@@H]1Br	6

## C7H9F3O3

isomer	ΔH relative to the lowest isomer listed (kJ/mol)
C=C(CO/C=C/CO)OC(F)(F)F	0
C=C(CO/C=C\CO)OC(F)(F)F	7

## C12H27NO3S2Si

isomer	ΔH relative to the lowest isomer listed (kJ/mol)
CN(CCCO)[C@]1(S(C)(=O)=O)CC[C@H]([Si](C)(C)C)S1	0
CN(CCCO)[C@]1(S(C)(=O)=O)CC[C@@H]([Si](C)(C)C)S1	12

## C8H12O4S

isomer	ΔH relative to the lowest isomer listed (kJ/mol)
CS(=O)(=O)CC(=O)/C=C(\O)C1CC1	0
CS(=O)(=O)CC(=O)/C=C(/O)C1CC1	35